## Calculated conformers of Nc1ccccc1O (gas phase, atoms numbered as in the SMILES, hydrogens last, machine-learned potential, ±0.1 kcal/mol)

| conformer | shape | energy above the lowest (kcal/mol) |
| --- | --- | --- |
| 1 | H9-N1-C2-C3 -160°; C6-C7-O8-H15 0° | 0.00 |
| 2 | H9-N1-C2-C3 21°; C6-C7-O8-H15 -168° | 0.13 |
| 3 | H9-N1-C2-C3 146°; C6-C7-O8-H15 164° | 4.53 |